# Conformers of NCc1cccc(OCC(F)(F)F)c1 (calculated, gas phase, atoms numbered as in the SMILES, hydrogens last, ±0.1 kcal/mol)

conformer: shape | ΔE (kcal/mol)
1: H15-N1-C2-C3 66°; N1-C2-C3-C4 42°; C6-C7-O8-C9 -2°; C7-O8-C9-C10 -177°; O8-C9-C10-F11 61° | 0.00
2: H15-N1-C2-C3 -175°; N1-C2-C3-C4 -152°; C6-C7-O8-C9 -1°; C7-O8-C9-C10 -177°; O8-C9-C10-F11 62° | 0.06
3: H15-N1-C2-C3 -57°; N1-C2-C3-C4 89°; C6-C7-O8-C9 0°; C7-O8-C9-C10 -180°; O8-C9-C10-F11 61° | 0.08
4: H15-N1-C2-C3 57°; N1-C2-C3-C4 88°; C6-C7-O8-C9 178°; C7-O8-C9-C10 -179°; O8-C9-C10-F11 60° | 0.20
5: H15-N1-C2-C3 65°; N1-C2-C3-C4 33°; C6-C7-O8-C9 -178°; C7-O8-C9-C10 177°; O8-C9-C10-F11 -180° | 0.26